Conformers of C=C[C@@H]1N[C@@H](OCC)SC[C@@H]1Sc1cccc(P(C)C)c1 (calculated, gas phase, atoms numbered as in the SMILES, hydrogens last, ±0.1 kcal/mol)

conformer: shape, ΔE (kcal/mol)
- 1: C1-C2-C3-N4 -125°; N4-C5-O6-C7 -166°; C5-O6-C7-C8 175°; C10-C11-S12-C13 78°; C11-S12-C13-C14 -117°; C2 on C3 equatorial; O6 on C5 axial; S12 on C11 axial, 0.00
- 2: C1-C2-C3-N4 -122°; N4-C5-O6-C7 -167°; C5-O6-C7-C8 177°; C10-C11-S12-C13 117°; C11-S12-C13-C14 45°; C2 on C3 equatorial; O6 on C5 axial; S12 on C11 axial, 0.22
- 3: C1-C2-C3-N4 -19°; N4-C5-O6-C7 -166°; C5-O6-C7-C8 175°; C10-C11-S12-C13 70°; C11-S12-C13-C14 77°; C2 on C3 axial; O6 on C5 equatorial; S12 on C11 equatorial, 1.23
- 4: C1-C2-C3-N4 5°; N4-C5-O6-C7 -166°; C5-O6-C7-C8 177°; C10-C11-S12-C13 78°; C11-S12-C13-C14 0°; C2 on C3 equatorial; O6 on C5 axial; S12 on C11 axial, 1.50
- 5: C1-C2-C3-N4 134°; N4-C5-O6-C7 -77°; C5-O6-C7-C8 179°; C10-C11-S12-C13 63°; C11-S12-C13-C14 -142°; C2 on C3 axial; O6 on C5 equatorial; S12 on C11 equatorial, 2.15